Conformers (computed, gas phase, atoms numbered as in the SMILES, hydrogens last, ±0.1 kcal/mol)

CO[C@@H]1CCC[C@@H]1N(C)[C@H]1[C@H](/C=N\O)[C@@H](C)CC[C@H]1NN

conformer: shape | relative energy (kcal/mol)
1: C1-O2-C3-C4 57°; C6-C7-N8-C9 -175°; C7-N8-C10-C11 101°; C10-C11-C12-N13 -62°; C12-N13-O14-H39 -179°; N8 on C10 equatorial; C12 on C11 equatorial; C16 on C15 equatorial; N20 on C19 axial; hydrogen bond N21-H···N8 2.28 Å | 0.00
2: C1-O2-C3-C4 -151°; C6-C7-N8-C9 -45°; C7-N8-C10-C11 32°; C10-C11-C12-N13 134°; C12-N13-O14-H39 180°; N8 on C10 equatorial; C12 on C11 equatorial; C16 on C15 equatorial; N20 on C19 axial | 0.15
3: C1-O2-C3-C4 -151°; C6-C7-N8-C9 -42°; C7-N8-C10-C11 101°; C10-C11-C12-N13 -74°; C12-N13-O14-H39 -179°; N8 on C10 equatorial; C12 on C11 equatorial; C16 on C15 equatorial; N20 on C19 axial | 2.94
4: C1-O2-C3-C4 -66°; C6-C7-N8-C9 25°; C7-N8-C10-C11 13°; C10-C11-C12-N13 -55°; C12-N13-O14-H39 -180°; N8 on C10 equatorial; C12 on C11 equatorial; C16 on C15 equatorial; N20 on C19 axial; hydrogen bond N20-H···O2 2.13 Å | 3.28
5: C1-O2-C3-C4 -82°; C6-C7-N8-C9 -48°; C7-N8-C10-C11 48°; C10-C11-C12-N13 -59°; C12-N13-O14-H39 -179°; N8 on C10 equatorial; C12 on C11 equatorial; C16 on C15 equatorial; N20 on C19 axial; hydrogen bond N21-H···N8 2.23 Å | 8.14

COC(=O)c1cc(C2CC2)nc(OC)n1

1: C1-O2-C3-O4 0°; O2-C3-C5-C6 -178°; C6-C7-C8-C9 148°; N11-C12-O13-C14 -180° | 0.00
2: C1-O2-C3-O4 0°; O2-C3-C5-C6 176°; C6-C7-C8-C9 -145°; N11-C12-O13-C14 -1° | 0.74
3: C1-O2-C3-O4 0°; O2-C3-C5-C6 2°; C6-C7-C8-C9 -146°; N11-C12-O13-C14 -180° | 0.83
4: C1-O2-C3-O4 0°; O2-C3-C5-C6 -180°; C6-C7-C8-C9 34°; N11-C12-O13-C14 -180° | 1.60

N#C[C@@H](F)C[C@@H]1CO1

1: C2-C3-C5-C6 64°; C3-C5-C6-C7 138° | 0.00
2: C2-C3-C5-C6 165°; C3-C5-C6-C7 25° | 0.50
3: C2-C3-C5-C6 -56°; C3-C5-C6-C7 -90° | 0.94
4: C2-C3-C5-C6 64°; C3-C5-C6-C7 -93° | 1.05
5: C2-C3-C5-C6 177°; C3-C5-C6-C7 -91° | 1.21